Calculated conformers (isolated molecules, atoms numbered as in the SMILES, hydrogens last, from a machine-learned potential, ±0.1 kcal/mol):

C[S@@](=O)C1C=CNC=C1:

{"conformer": "1", "shape": "C1-S2-C4-C5 -56°", "delta_e_kcal_per_mol": 0.00}
{"conformer": "2", "shape": "C1-S2-C4-C5 65°", "delta_e_kcal_per_mol": 1.26}
{"conformer": "3", "shape": "C1-S2-C4-C5 -61°", "delta_e_kcal_per_mol": 1.96}

COC(=O)CC(=O)NCN(C)C:

{"conformer": "1", "shape": "C1-O2-C3-O4 0°; O2-C3-C5-C6 -136°; C3-C5-C6-O7 148°; C5-C6-N8-C9 179°; C6-N8-C9-N10 -96°; hydrogen bond N8-H···O4 2.00 Å", "delta_e_kcal_per_mol": 0.00}
{"conformer": "2", "shape": "C1-O2-C3-O4 1°; O2-C3-C5-C6 -173°; C3-C5-C6-O7 177°; C5-C6-N8-C9 -179°; C6-N8-C9-N10 99°; hydrogen bond N8-H···O4 1.92 Å", "delta_e_kcal_per_mol": 0.34}
{"conformer": "3", "shape": "C1-O2-C3-O4 0°; O2-C3-C5-C6 -126°; C3-C5-C6-O7 143°; C5-C6-N8-C9 177°; C6-N8-C9-N10 -106°; hydrogen bond N8-H···O4 2.05 Å", "delta_e_kcal_per_mol": 1.22}
{"conformer": "4", "shape": "C1-O2-C3-O4 -1°; O2-C3-C5-C6 148°; C3-C5-C6-O7 -159°; C5-C6-N8-C9 176°; C6-N8-C9-N10 -107°; hydrogen bond N8-H···O4 1.98 Å", "delta_e_kcal_per_mol": 1.27}
{"conformer": "5", "shape": "C1-O2-C3-O4 0°; O2-C3-C5-C6 -142°; C3-C5-C6-O7 94°; C5-C6-N8-C9 6°; C6-N8-C9-N10 -76°", "delta_e_kcal_per_mol": 4.33}

COC(=O)COC(=O)[C@@H](N)Br:

{"conformer": "1", "shape": "C1-O2-C3-O4 0°; O2-C3-C5-O6 -175°; C3-C5-O6-C7 75°; C5-O6-C7-O8 1°; O6-C7-C9-N10 155°", "delta_e_kcal_per_mol": 0.00}
{"conformer": "2", "shape": "C1-O2-C3-O4 3°; O2-C3-C5-O6 14°; C3-C5-O6-C7 71°; C5-O6-C7-O8 -1°; O6-C7-C9-N10 153°", "delta_e_kcal_per_mol": 0.60}
{"conformer": "3", "shape": "C1-O2-C3-O4 1°; O2-C3-C5-O6 176°; C3-C5-O6-C7 -73°; C5-O6-C7-O8 -4°; O6-C7-C9-N10 151°", "delta_e_kcal_per_mol": 0.80}
{"conformer": "4", "shape": "C1-O2-C3-O4 0°; O2-C3-C5-O6 180°; C3-C5-O6-C7 178°; C5-O6-C7-O8 -4°; O6-C7-C9-N10 151°", "delta_e_kcal_per_mol": 1.82}
{"conformer": "5", "shape": "C1-O2-C3-O4 0°; O2-C3-C5-O6 174°; C3-C5-O6-C7 -74°; C5-O6-C7-O8 -4°; O6-C7-C9-N10 -44°", "delta_e_kcal_per_mol": 4.74}